Relaxed molecules: calculated positions (Å); atoms in the order of the SMILES, hydrogens last

20
C7H10O2S
C 0.107 -1.705 1.166
C -0.354 -1.830 -0.084
C -1.223 -2.967 -0.525
C 0.083 -0.900 -1.170
O 0.148 -1.307 -2.318
C 0.427 0.515 -0.890
C -0.119 1.240 0.090
C 0.155 2.691 0.297
O 0.958 3.179 -0.740
S 0.890 2.963 1.950
H 0.770 -0.901 1.452
H -0.155 -2.431 1.924
H -1.448 -3.626 0.312
H -2.156 -2.597 -0.947
H -0.726 -3.535 -1.310
H 1.069 0.983 -1.623
H -0.807 0.798 0.797
H -0.794 3.234 0.362
H 1.250 4.061 -0.497
H 1.925 2.135 1.757

SMILES: C=C(C)C(=O)/C=C/[C@H](O)S

23
C10H11NO
C 2.145 0.766 -2.018
C 1.301 -0.092 -1.431
C 1.439 -0.494 -0.066
C 1.502 -0.831 1.094
C 1.596 -1.209 2.499
C 0.136 -0.677 -2.186
O -1.086 -0.537 -1.467
C -1.450 0.757 -1.258
C -2.034 1.144 -0.126
C -2.258 0.203 1.022
C -1.589 0.662 2.243
N -1.056 1.017 3.205
H 2.993 1.169 -1.486
H 1.995 1.068 -3.045
H 1.106 -0.462 3.122
H 2.636 -1.294 2.804
H 1.110 -2.168 2.671
H 0.055 -0.200 -3.166
H 0.262 -1.749 -2.318
H -1.260 1.444 -2.075
H -2.354 2.171 -0.032
H -1.866 -0.780 0.771
H -3.321 0.096 1.246

SMILES: C=C(C#CC)CO/C=C\CC#N

28
C8H16O2SSi
C -0.245 -2.817 -2.515
S -0.574 -1.081 -2.856
O 0.697 -0.352 -2.621
C -1.688 -0.826 -1.501
C -1.620 0.130 -0.568
C -0.545 1.133 -0.343
C -1.086 2.463 0.061
O -2.175 2.650 0.557
Si 0.621 0.552 1.074
C 1.346 -1.096 0.604
C 1.967 1.831 1.254
C -0.378 0.420 2.641
H 0.420 -3.166 -3.301
H 0.233 -2.897 -1.543
H -1.181 -3.373 -2.543
H -2.558 -1.470 -1.563
H -2.456 0.200 0.118
H 0.121 1.238 -1.199
H -0.391 3.310 -0.087
H 1.778 -1.051 -0.396
H 0.583 -1.874 0.615
H 2.124 -1.378 1.315
H 2.687 1.520 2.011
H 1.568 2.800 1.557
H 2.507 1.964 0.315
H -1.178 -0.315 2.541
H 0.257 0.109 3.472
H -0.835 1.375 2.903

SMILES: C[S@](=O)/C=C\[C@@H](C=O)[Si](C)(C)C